Calculated geometry (gas phase, Å, at the energy minimum):

45
C14H22N4O4S
O 1.1508 -1.4894 2.1953
C 1.6278 -3.7494 3.3900
O 1.7937 -4.0513 0.4225
C -1.9866 -1.3993 -1.7548
N -2.6554 3.0316 -2.2071
C 0.1063 4.4247 -1.2658
H 2.2015 -3.2810 -0.0241
H 0.5092 5.2008 -1.9011
C 0.0760 -1.6596 -0.7657
H -0.2824 0.8736 0.3010
C 1.4487 -1.0372 -0.6689
H 2.5984 0.7169 -0.7262
C -1.6194 -3.2945 -0.3694
H -3.4832 -2.8921 -1.3690
H -1.4121 1.4894 -1.6052
O -0.7871 -2.8493 2.9471
H -0.7628 3.1785 1.4569
C 0.3323 3.2661 1.4280
C 0.5190 -3.6810 0.8117
H -0.0334 -4.5898 1.0545
H 1.8194 3.0875 -1.5412
O 2.4510 -1.7246 -0.5748
H 2.6052 -3.7726 2.9205
C 0.7767 1.1579 0.3530
C 0.8954 3.2040 -0.9892
H 1.1494 0.8095 1.3160
H 1.1305 0.7564 -1.7336
H -2.7999 4.0187 -2.0360
H 1.2118 -4.7476 3.4926
H -2.6126 -0.7870 -2.3911
H -0.5566 4.7722 -0.4810
C -1.5075 2.5643 -1.4627
N -0.2576 3.1682 -1.9217
C -0.3124 -2.8643 -0.1485
N -0.7520 -0.9508 -1.5417
C -2.4695 -2.5688 -1.1867
N 0.9532 2.6019 0.3020
H 1.6644 -3.2503 4.3556
H -2.4634 2.9390 -3.1967
S 0.5395 -2.7749 2.4016
C 1.5422 0.4582 -0.7680
H 0.7190 2.8193 2.3438
H -1.9664 -4.1985 0.1117
H 0.5965 4.3204 1.4287
H -1.6977 2.7541 -0.4020
SMILES: CN(CCC(=O)c1ncccc1[C@@H](O)S(C)(=O)=O)[C@@H]1C[N@]1CN

45
C14H22N4O4S
H -0.1014 3.7984 -3.4428
C 0.1976 -0.2915 1.6154
H -1.3896 -2.1961 2.8459
N 0.7062 0.9096 1.3172
H -0.1036 -5.7668 0.5963
H -1.1556 -5.0245 1.8448
H 1.2169 -3.1541 3.2498
H -2.6709 0.0826 -0.2964
H -1.4422 1.3157 0.0097
H 2.8222 -1.6632 3.2353
C 0.9238 -1.2639 2.3294
O -2.0408 -1.0848 1.7889
H 0.9139 3.8888 -1.3679
H 0.7463 1.7932 -2.2335
N -0.6402 5.1057 -0.7468
H 3.7419 0.5929 2.7151
O -0.3277 -2.9887 0.1026
C 1.9389 1.2079 1.7206
C -0.8274 3.0808 -3.0819
H 0.1069 3.2643 0.0860
C 2.2216 -0.9319 2.7121
C -0.1360 -5.1701 1.5050
C -0.0576 3.7810 -0.8654
H -1.2107 -0.9321 -3.8504
H 0.2675 -0.2697 -1.0977
C 0.4601 -2.6685 2.6320
H 2.2989 2.1954 1.4607
H -0.8152 0.6366 -4.5670
C -1.6097 0.2491 -0.1299
H -0.0299 5.7127 -0.2167
C -0.3366 1.8800 -2.3706
N -0.9734 2.9565 -1.6322
H 0.4811 -5.6187 2.2783
O 1.9399 -3.7706 0.7473
S 0.5481 -3.6059 1.0623
C 2.7406 0.3180 2.4192
H -1.5173 5.0424 -0.2464
H 0.4377 -0.2918 -3.7193
C -0.8046 -0.2228 -1.3416
C -1.2265 -0.4560 1.1335
H -1.7497 3.0067 -3.6387
H -1.1096 -1.2345 -1.6026
N -1.0406 0.6424 -2.4922
C -0.6288 -0.0222 -3.7209
O -0.7645 -2.8317 3.2536
SMILES: CN(CCC(=O)c1ncccc1[C@@H](O)S(C)(=O)=O)[C@H]1C[N@]1CN

30
C12H14O3S
C -0.0876 -2.0780 0.1013
H -1.6973 -2.9075 2.6999
H -2.0733 -2.7533 0.2063
H 1.6414 2.7700 -3.3026
C 0.8534 -0.9427 -0.1705
H -1.5282 -1.3774 3.6740
O 0.3468 -3.2000 0.2650
S 0.7374 2.9611 -1.1337
C 0.4008 0.3344 -0.4932
C -1.5668 -1.7891 0.2134
H -0.0392 2.1471 -3.2051
H -1.5119 -0.0450 1.5705
H -3.8475 -2.0549 1.7276
H 3.3831 1.9341 -0.7866
H 2.5558 -2.1813 0.1609
H 0.2670 3.9079 -3.1929
C -1.8814 -1.0589 1.5004
O 1.7466 3.9080 -0.7639
H -1.9150 -1.2155 -0.6482
C 1.3253 1.3469 -0.7259
H -3.6784 -0.5149 2.6844
C 2.2276 -1.1827 -0.0898
H 4.2001 -0.3552 -0.2320
C -3.1857 -1.3368 2.1890
C 2.6926 1.1170 -0.6323
C 0.6464 2.9318 -2.8982
O -0.6002 3.0780 -0.6316
C 3.1404 -0.1619 -0.3139
H -0.6527 0.5679 -0.5500
C -1.8992 -1.8490 2.7776
SMILES: CS(=O)(=O)c1cccc(C(=O)CC2CC2)c1